**Heats of reaction (computed, isolated molecules, 298.15 K, ±0.03 eV)**

{"reaction": "NC(F)C(=O)NCc1ccc(C(F)(F)F)cc1 + chlorine (ClCl) ⇌ NC(F)C(=O)NCc1ccc(C(F)(F)F)c(Cl)c1 + hydrogen chloride (Cl)", "type": "chlorination of the aromatic ring", "heat_of_reaction_ev": -1.091}
{"reaction": "NC(N)C(=O)NCC(=O)O + methylamine (CN) ⇌ CNC(=O)CNC(=O)C(N)N + water (O)", "type": "condensation of the acid with methylamine", "heat_of_reaction_ev": -0.389}
{"reaction": "NC(N)C(=O)NCC=O + water (O) ⇌ NC(N)C(=O)NCC(O)O", "type": "hydration of the carbonyl group", "heat_of_reaction_ev": -0.423}
{"reaction": "NC(N)C(=O)NCCF + methane (C) ⇌ CCNC(=O)C(N)N + fluoromethane (CF)", "type": "exchange of groups with methane", "heat_of_reaction_ev": 0.264}
{"reaction": "NC(N)C(=O)NCCc1ccccc1 + nitric acid (O[N+](=O)[O-]) ⇌ NC(N)C(=O)NCCc1ccccc1[N+](=O)[O-] + water (O)", "type": "nitration of the aromatic ring with nitric acid", "heat_of_reaction_ev": -1.189}
{"reaction": "NC(N)C(=O)NCF + methane (C) ⇌ CC(=O)NCF + NCN", "type": "exchange of groups with methane", "heat_of_reaction_ev": 0.343}
{"reaction": "NC(O)C(=O)NCBr + methane (C) ⇌ CC(=O)NCBr + NCO", "type": "exchange of groups with methane", "heat_of_reaction_ev": 0.391}
{"reaction": "NC(O)C(=O)NCC(=O)O + methane (C) ⇌ CCNC(=O)C(N)O + formic acid (O=CO)", "type": "exchange of groups with methane", "heat_of_reaction_ev": 0.338}
{"reaction": "NC(O)C(=O)NCC(F)(F)F + chlorine (ClCl) ⇌ NC(O)C(=O)NC(Cl)C(F)(F)F + hydrogen chloride (Cl)", "type": "chlorination of a saturated carbon", "heat_of_reaction_ev": -1.111}
{"reaction": "NC(O)C(=O)NCC(F)F + water (O) ⇌ NC(O)C(=O)O + NCC(F)F", "type": "hydrolysis of the C(=O)-N bond", "heat_of_reaction_ev": 0.401}
{"reaction": "NC(O)C(=O)NCC=O + hydrogen ([H][H]) ⇌ NC(O)C(=O)NCCO", "type": "hydrogenation of the C=O bond", "heat_of_reaction_ev": -0.816}
{"reaction": "NC(O)C(=O)NCCO + chlorine (ClCl) ⇌ NC(O)C(=O)NC(Cl)CO + hydrogen chloride (Cl)", "type": "chlorination of a saturated carbon", "heat_of_reaction_ev": -1.303}